Computed acidities of C#CCC=NCSC (isolated molecules, 298.15 K, ±1.9 kJ/mol)

ion formed	atom	deprotonation enthalpy (kJ/mol)
[C-]#CCC=NCSC	C	1564.6